Conformers (calculated, gas phase, atoms numbered as in the SMILES, hydrogens last, ±0.1 kcal/mol)

**CSc1nnc(C(F)F)c(C(=O)OC[C@@H](/C=N/O)[C@@H]2CCCS2)n1**

conformer	shape	energy above the lowest (kcal/mol)
1	C1-S2-C3-N4 -180°; N5-C6-C7-F8 142°; C6-C10-C11-O12 121°; C10-C11-O13-C14 178°; C11-O13-C14-C15 177°	0.00
2	C1-S2-C3-N4 -1°; N5-C6-C7-F8 -140°; C6-C10-C11-O12 -117°; C10-C11-O13-C14 179°; C11-O13-C14-C15 -94°	0.65
3	C1-S2-C3-N4 1°; N5-C6-C7-F8 141°; C6-C10-C11-O12 118°; C10-C11-O13-C14 178°; C11-O13-C14-C15 -179°	1.02
4	C1-S2-C3-N4 0°; N5-C6-C7-F8 141°; C6-C10-C11-O12 119°; C10-C11-O13-C14 179°; C11-O13-C14-C15 174°	1.26
5	C1-S2-C3-N4 -179°; N5-C6-C7-F8 133°; C6-C10-C11-O12 145°; C10-C11-O13-C14 179°; C11-O13-C14-C15 -131°	2.70

**CSc1nnc(C(F)F)c(C(=O)OC[C@@H](/C=N/O)[C@H]2CCCS2)n1**

conformer	shape	energy above the lowest (kcal/mol)
1	C1-S2-C3-N4 -1°; N5-C6-C7-F8 102°; C6-C10-C11-O12 69°; C10-C11-O13-C14 172°; C11-O13-C14-C15 -160°	0.00
2	C1-S2-C3-N4 -1°; N5-C6-C7-F8 101°; C6-C10-C11-O12 -122°; C10-C11-O13-C14 180°; C11-O13-C14-C15 179°	0.40
3	C1-S2-C3-N4 179°; N5-C6-C7-F8 -120°; C6-C10-C11-O12 30°; C10-C11-O13-C14 -179°; C11-O13-C14-C15 179°	0.77
4	C1-S2-C3-N4 1°; N5-C6-C7-F8 137°; C6-C10-C11-O12 -67°; C10-C11-O13-C14 -178°; C11-O13-C14-C15 78°	0.90
5	C1-S2-C3-N4 -179°; N5-C6-C7-F8 -1°; C6-C10-C11-O12 -21°; C10-C11-O13-C14 179°; C11-O13-C14-C15 -172°	1.04

**CSc1nnc(C(F)F)c(C(=O)OC[C@@H](/C=N\O)[C@@H]2CCCS2)n1**

conformer	shape	energy above the lowest (kcal/mol)
1	C1-S2-C3-N4 0°; N5-C6-C7-F8 100°; C6-C10-C11-O12 -115°; C10-C11-O13-C14 -179°; C11-O13-C14-C15 -179°	0.00
2	C1-S2-C3-N4 0°; N5-C6-C7-F8 -107°; C6-C10-C11-O12 -61°; C10-C11-O13-C14 175°; C11-O13-C14-C15 108°	0.08
3	C1-S2-C3-N4 0°; N5-C6-C7-F8 -102°; C6-C10-C11-O12 124°; C10-C11-O13-C14 -180°; C11-O13-C14-C15 83°	0.92
4	C1-S2-C3-N4 178°; N5-C6-C7-F8 100°; C6-C10-C11-O12 -128°; C10-C11-O13-C14 -179°; C11-O13-C14-C15 174°	1.12
5	C1-S2-C3-N4 -179°; N5-C6-C7-F8 139°; C6-C10-C11-O12 -62°; C10-C11-O13-C14 -177°; C11-O13-C14-C15 82°	1.18